## Calculated enthalpies of homolysis of FC(F)(F)C1CCCC(Br)N1 (gas phase, 298.15 K, some bonds left out, ±2 kJ/mol)

| bond | radicals formed | enthalpy of homolysis (kJ/mol) |
| --- | --- | --- |
| C-F | [F] + F[C](F)C1CCCC(Br)N1 | 534 |
| C-H | FC(F)(F)C1[CH]CCC(Br)N1 + [H] | 422 |
| N-H | FC(F)(F)C1CCCC(Br)[N]1 + [H] | 421 |
| C-H | FC(F)(F)C1C[CH]CC(Br)N1 + [H] | 419 |
| C-H | FC(F)(F)C1CCC[C](Br)N1 + [H] | 406 |
| C-C | F[C](F)F + BrC1CCC[CH]N1 | 392 |
| C-H | FC(F)(F)[C]1CCCC(Br)N1 + [H] | 388 |
| C-Br | FC(F)(F)C1CCC[CH]N1 + [Br] | 292 |